**Isomers of C8H12O2, calculated (isolated molecules, 298.15 K, ±0.8 kJ/mol)**

isomer,enthalpy above the lowest of these (kJ/mol)
C#CCC[C@H](O)[C@H](O)C=C,1
C#CCC[C@H](O)[C@@H](O)C=C,0